Reaction energies (computed, gas phase, 298.15 K, from a machine-learned potential, ±0.6 kcal/mol)

reaction	reaction enthalpy (kcal/mol)
COCCC(=O)C1CC=CCC1O ⇌ COCCC(=O)C=CO + 1,3-butadiene, C=CC=C	28.2
COCCC(O)C=CO ⇌ COCCC(=O)C=CO + hydrogen, [H][H]	6.7
CSC1CC=CCC1C(C)=O ⇌ CSC=CC(C)=O + 1,3-butadiene, C=CC=C	36.4
COC(C)(O)C=CSC ⇌ CSC=CC(C)=O + methanol, CO	5.4
NC(=O)CC(=O)C=CO ⇌ N#CCC(=O)C=CO + water, O	20.2
CC=CO + N#CCC=O ⇌ N#CCC(=O)C=CO + methane, C	-21.8
NC(Br)C(Br)C(=O)CCO ⇌ NC=CC(=O)CCO + bromine, BrBr	14.0
NCC(O)C(=O)CCO ⇌ NC=CC(=O)CCO + water, O	-2.9
CC(=O)C=CCF + methylamine, CN ⇌ NCC(=O)C=CCF + methane, C	-4.9
NCC(=O)C(Br)CCF ⇌ NCC(=O)C=CCF + hydrogen bromide, Br	15.3
CN=C(C=CF)CCN + water, O ⇌ NCCC(=O)C=CF + methylamine, CN	-1.2
NC(Cl)CC(=O)C=CF + hydrogen chloride, Cl ⇌ NCCC(=O)C=CF + chlorine, ClCl	34.1
C=CC(=O)CF + methyloxirane, CC1CO1 ⇌ O=C(C=CC1CO1)CF + methane, C	-5.3
CC=CC1CO1 + O=CCF ⇌ O=C(C=CC1CO1)CF + methane, C	-10.8
COC(O)(C=CCCO)CF ⇌ O=C(C=CCCO)CF + methanol, CO	8.4
O=C(C=CCC(O)Cl)CF + hydrogen chloride, Cl ⇌ O=C(C=CCCO)CF + chlorine, ClCl	33.3
O=C(CCl)C(Br)CCO ⇌ O=C(C=CCO)CCl + hydrogen bromide, Br	14.9
O=C(C=CCO)CO + hydrogen chloride, Cl ⇌ O=C(C=CCO)CCl + water, O	-1.0
CC=CC(=O)CS + methanol, CO ⇌ O=C(C=CCO)CS + methane, C	-4.5
O=C(CS)CC(Cl)CO ⇌ O=C(C=CCO)CS + hydrogen chloride, Cl	15.2
O=C(C=CF)CC1CC1Cl + hydrogen chloride, Cl ⇌ O=C(C=CF)CC1CC1 + chlorine, ClCl	28.2
CN=C(C=CF)CC1CC1 + water, O ⇌ O=C(C=CF)CC1CC1 + methylamine, CN	0.4
O=C(C=CO)C(Cl)B(O)O + hydrogen chloride, Cl ⇌ O=C(C=CO)CB(O)O + chlorine, ClCl	22.4
O=C(CB(O)O)C(Br)CO ⇌ O=C(C=CO)CB(O)O + hydrogen bromide, Br	1.8